## Computed vibrations (isolated molecules, harmonic)

### CC(=O)[C@@]1(N(CNN)c2ncc[nH]2)CCCNCC[C@@H]1S(N)(=O)=O, C13H25N7O3S

Harmonic vibrations (cm^-1): 33, 44, 69, 71, 89, 105, 115, 134, 146, 155, 173, 189, 194, 204, 227, 239, 250, 260, 273, 290, 294, 300, 320, 340, 344, 347, 375, 381, 401, 437, 468, 471, 485, 492, 521, 533, 560, 587, 605, 616, 632, 636, 664, 683, 707, 739, 744, 781, 791, 809, 838, 859, 861, 876, 889, 913, 924, 942, 944, 989, 997, 1000, 1013, 1030, 1040, 1047, 1072, 1077, 1090, 1104, 1115, 1124, 1131, 1148, 1168, 1176, 1188, 1191, 1198, 1209, 1225, 1231, 1238, 1290, 1299, 1308, 1314, 1324, 1330, 1354, 1357, 1376, 1379, 1387, 1389, 1393, 1396, 1400, 1411, 1448, 1467, 1476, 1484, 1492, 1494, 1498, 1500, 1508, 1511, 1522, 1527, 1555, 1596, 1599, 1714, 1749, 2963, 3021, 3027, 3030, 3033, 3038, 3048, 3066, 3070, 3085, 3115, 3120, 3133, 3136, 3155, 3186, 3263, 3292, 3474, 3489, 3498, 3534, 3557, 3558, 3632
Zero-point energy: 11.316 eV
Entropy at 298.15 K (vibrations below 60 cm^-1 counted as 60): 655.5 J/(mol K)
Rotational constants (GHz): 0.315, 0.209, 0.174

### O=C[C@@H]1CCC(=O)[C@H](F)C1, C7H9FO2

Harmonic vibrations (cm^-1): 77, 104, 133, 176, 240, 295, 312, 370, 434, 493, 504, 639, 647, 748, 766, 788, 854, 923, 932, 988, 1014, 1022, 1070, 1094, 1122, 1148, 1182, 1243, 1268, 1300, 1332, 1347, 1361, 1378, 1381, 1389, 1422, 1476, 1485, 1493, 1782, 1786, 2929, 3013, 3047, 3051, 3069, 3096, 3117, 3117, 3138
Zero-point energy: 4.159 eV
Entropy at 298.15 K (vibrations below 60 cm^-1 counted as 60): 390.2 J/(mol K)
Rotational constants (GHz): 2.146, 1.155, 1.015